Computed reaction enthalpies from bond strengths (gas phase, 298.15 K, bond dissociation enthalpies in kJ/mol, ±1.8 kJ/mol)

methyl formate, COC=O + bromine, BrBr -> hydrogen bromide, Br + O=COCBr; broken H-C in methyl formate, COC=O 417.2, Br-Br in bromine, BrBr 192.5; formed H-Br in hydrogen bromide, Br 364.7, C-Br in O=COCBr 275.0; ΔH 609.7 - 639.7 = -30.0 kJ/mol